Isomers of C11H12F3N5O, computed (gas phase, 298.15 K, ±0.9 kcal/mol)

| isomer | relative enthalpy (kcal/mol) |
| --- | --- |
| Nc1cc(CNc2cnccc2NO)n(C(F)(F)F)c1 | 35.7 |
| NC(=O)/C(=N/C1(C(F)(F)F)CCCC1)c1cncnn1 | 11.5 |
| OCC[C@H](Nc1ccccn1)n1ncc(C(F)(F)F)n1 | 5.9 |
| CCn1nc(/C(O)=C/c2ncnn2C)cc1C(F)(F)F | 0.0 |